Bonds broken and formed, calculated (isolated molecules, 298.15 K, bond dissociation enthalpies in kJ/mol, ±2 kJ/mol):

CC#CC1=CC(=O)C=CC1=O + N -> CC#CN + O=C1C=CC(=O)C=C1: ΔH 61.3 kJ/mol
  broken: C-C in CC#CC1=CC(=O)C=CC1=O 582.6, N-H in N 448.6
  formed: C-N in CC#CN 497.2, C-H in O=C1C=CC(=O)C=C1 472.7

COC(=O)C1=CC(=O)C=CC1=O + [H][H] -> CO + O=CC1=CC(=O)C=CC1=O: ΔH 27.9 kJ/mol
  broken: O-C in COC(=O)C1=CC(=O)C=CC1=O 357.9, H-H in [H][H] 435.4
  formed: O-H in CO 438.1, C-H in O=CC1=CC(=O)C=CC1=O 327.3